Enthalpies of homolysis (calculated, isolated molecules, 298.15 K, ±0.02 eV):

**CS(=O)(=O)C1CC(=O)N(O)C1**

bond	radicals formed	enthalpy of homolysis (eV)
N-O	CS(=O)(=O)C1C[N]C(=O)C1 + hydroxyl radical, [OH]	3.004
C-S	C[S](=O)=O + O=C1C[CH]CN1O	3.004
C-S	methyl radical, [CH3] + O=C1CC([S](=O)=O)CN1O	3.149
O-H	CS(=O)(=O)C1CC(=O)N([O])C1 + hydrogen atom, [H]	3.499
C-H	CS(=O)(=O)C1[CH]N(O)C(=O)C1 + hydrogen atom, [H]	3.982
C-H	CS(=O)(=O)C1[CH]C(=O)N(O)C1 + hydrogen atom, [H]	4.076
C-H	CS(=O)(=O)[C]1CC(=O)N(O)C1 + hydrogen atom, [H]	4.293
C-H	[CH2]S(=O)(=O)C1CC(=O)N(O)C1 + hydrogen atom, [H]	4.536

**C=Cc1cccc(NC(=O)CF)c1**

bond	radicals formed	enthalpy of homolysis (eV)
C-N	C=Cc1cccc([NH])c1 + O=[C]CF	3.787
C-C	C=Cc1cccc(N[C]=O)c1 + [CH2]F	3.857
C-H	C=Cc1cccc(NC(=O)[CH]F)c1 + hydrogen atom, [H]	4.129
N-H	C=Cc1cccc([N]C(=O)CF)c1 + hydrogen atom, [H]	4.346
C-H	C=[C]c1cccc(NC(=O)CF)c1 + hydrogen atom, [H]	4.500
C-F	[CH2]C(=O)Nc1cccc(C=C)c1 + fluorine atom, [F]	4.706
C-H	[CH]=Cc1cccc(NC(=O)CF)c1 + hydrogen atom, [H]	4.821
C-H	C=Cc1[c]c(NC(=O)CF)ccc1 + hydrogen atom, [H]	4.891
C-H	C=Cc1c[c]cc(NC(=O)CF)c1 + hydrogen atom, [H]	4.900
C-H	C=Cc1[c]ccc(NC(=O)CF)c1 + hydrogen atom, [H]	4.907
C-H	C=Cc1cc[c]c(NC(=O)CF)c1 + hydrogen atom, [H]	4.926
C-N	C=Cc1c[c]ccc1 + [NH]C(=O)CF	4.971
C-C	vinyl radical, [CH]=C + O=C(CF)Nc1c[c]ccc1	5.037

**CC(=O)NCN=C=N**

bond	radicals formed	enthalpy of homolysis (eV)
C-N	[CH2]NC(C)=O + [N]=C=N	3.026
C-H	CC(=O)N[CH]N=C=N + hydrogen atom, [H]	3.820
C-C	methyl radical, [CH3] + N=C=NCN[C]=O	3.876
C-N	CC([NH])=O + [CH2]N=C=N	3.911
N-H	CC(=O)NCN=C=[N] + hydrogen atom, [H]	3.918
C-N	acetyl radical, C[C]=O + [NH]CN=C=N	4.208
C-H	[CH2]C(=O)NCN=C=N + hydrogen atom, [H]	4.266
N-H	CC(=O)[N]CN=C=N + hydrogen atom, [H]	4.712

**CS(=O)(=O)CNC(=O)c1cccc(C=O)c1**

bond	radicals formed	enthalpy of homolysis (eV)
C-S	C[S](=O)=O + [CH2]NC(=O)c1cccc(C=O)c1	2.829
C-S	methyl radical, [CH3] + O=Cc1cccc(C(=O)NC[S](=O)=O)c1	3.125
C-H	CS(=O)(=O)CNC(=O)c1cccc([C]=O)c1 + hydrogen atom, [H]	3.964
C-H	CS(=O)(=O)[CH]NC(=O)c1cccc(C=O)c1 + hydrogen atom, [H]	4.039
C-N	[CH2]S(C)(=O)=O + [NH]C(=O)c1cccc(C=O)c1	4.258
C-N	CS(=O)(=O)C[NH] + O=[C]c1cccc(C=O)c1	4.260
C-C	CS(=O)(=O)CNC(=O)c1c[c]ccc1 + formyl radical, [CH]=O	4.283
C-C	CS(=O)(=O)CN[C]=O + O=Cc1c[c]ccc1	4.463
C-H	[CH2]S(=O)(=O)CNC(=O)c1cccc(C=O)c1 + hydrogen atom, [H]	4.541
N-H	CS(=O)(=O)C[N]C(=O)c1cccc(C=O)c1 + hydrogen atom, [H]	4.705
C-H	CS(=O)(=O)CNC(=O)c1[c]ccc(C=O)c1 + hydrogen atom, [H]	4.833
C-H	CS(=O)(=O)CNC(=O)c1[c]c(C=O)ccc1 + hydrogen atom, [H]	4.864
C-H	CS(=O)(=O)CNC(=O)c1c[c]cc(C=O)c1 + hydrogen atom, [H]	4.920
C-H	CS(=O)(=O)CNC(=O)c1cc[c]c(C=O)c1 + hydrogen atom, [H]	4.933